**Calculated vibrations (isolated molecules, harmonic)**

C=Cc1ccc2cc3c(P(C)C)cccc3cc2c1, C18H17P:

Harmonic vibrations (cm^-1): 37, 55, 65, 93, 102, 126, 175, 187, 193, 219, 231, 263, 278, 290, 300, 314, 349, 391, 412, 431, 473, 504, 505, 533, 555, 585, 599, 660, 677, 696, 701, 729, 757, 762, 771, 798, 802, 818, 831, 855, 874, 886, 902, 913, 919, 920, 929, 958, 968, 978, 981, 986, 1016, 1038, 1070, 1151, 1158, 1185, 1199, 1216, 1266, 1293, 1298, 1313, 1328, 1329, 1336, 1346, 1392, 1415, 1429, 1457, 1464, 1466, 1471, 1479, 1484, 1489, 1515, 1577, 1596, 1622, 1654, 1671, 1683, 3028, 3030, 3115, 3117, 3128, 3131, 3152, 3162, 3163, 3165, 3167, 3176, 3176, 3192, 3203, 3206, 3249
Zero-point energy: 7.954 eV
Entropy at 298.15 K (vibrations below 60 cm^-1 counted as 60): 550.4 J/(mol K)
Rotational constants (GHz): 0.801, 0.179, 0.150

C=Cc1ccc2cc3cc(C(N)=O)c(OCC)c(C)c3cc2c1, C20H19NO2:

Harmonic vibrations (cm^-1): 30, 41, 49, 60, 64, 98, 112, 117, 126, 166, 187, 192, 231, 240, 245, 253, 265, 312, 317, 332, 356, 380, 383, 392, 428, 442, 476, 491, 523, 532, 546, 553, 596, 607, 643, 657, 695, 697, 717, 745, 760, 778, 781, 793, 818, 818, 826, 870, 870, 895, 915, 917, 921, 950, 958, 976, 981, 1015, 1038, 1058, 1067, 1075, 1122, 1137, 1146, 1166, 1168, 1186, 1204, 1227, 1248, 1297, 1298, 1308, 1326, 1330, 1355, 1363, 1392, 1400, 1412, 1426, 1434, 1442, 1454, 1465, 1477, 1494, 1500, 1504, 1508, 1515, 1530, 1578, 1601, 1606, 1625, 1662, 1670, 1682, 1742, 3024, 3036, 3049, 3066, 3093, 3130, 3134, 3151, 3154, 3161, 3163, 3170, 3177, 3188, 3197, 3204, 3248, 3577, 3729
Zero-point energy: 9.301 eV
Entropy at 298.15 K (vibrations below 60 cm^-1 counted as 60): 623.6 J/(mol K)
Rotational constants (GHz): 0.662, 0.118, 0.102

C=Cc1ccc2cccc(/C(=N/O)OC)c2c1P(C)C, C16H18NO2P:

Harmonic vibrations (cm^-1): 26, 58, 77, 85, 94, 103, 107, 123, 138, 154, 171, 184, 189, 200, 225, 230, 261, 279, 296, 310, 332, 342, 386, 394, 418, 429, 480, 497, 506, 544, 580, 603, 648, 677, 686, 705, 722, 728, 736, 775, 780, 817, 826, 852, 886, 890, 900, 929, 932, 935, 955, 968, 982, 992, 1026, 1032, 1041, 1093, 1114, 1162, 1176, 1179, 1202, 1222, 1238, 1258, 1309, 1324, 1326, 1335, 1347, 1353, 1386, 1406, 1441, 1462, 1466, 1466, 1474, 1475, 1478, 1488, 1504, 1514, 1536, 1598, 1638, 1650, 1670, 1696, 3037, 3044, 3047, 3116, 3123, 3127, 3142, 3152, 3157, 3160, 3174, 3177, 3180, 3200, 3205, 3212, 3244, 3836
Zero-point energy: 8.280 eV
Entropy at 298.15 K (vibrations below 60 cm^-1 counted as 60): 611.0 J/(mol K)
Rotational constants (GHz): 0.412, 0.316, 0.213

C=Cc1ccc2nc(B(O)O)cnc2c1, C10H9BN2O2:

Harmonic vibrations (cm^-1): 37, 42, 72, 111, 169, 178, 204, 275, 296, 343, 408, 412, 439, 475, 477, 499, 541, 552, 562, 590, 621, 654, 699, 743, 743, 811, 819, 856, 913, 927, 944, 949, 968, 982, 991, 1018, 1019, 1040, 1122, 1158, 1183, 1234, 1265, 1304, 1331, 1345, 1383, 1396, 1429, 1449, 1456, 1501, 1525, 1587, 1612, 1656, 1684, 3156, 3164, 3181, 3188, 3194, 3210, 3250, 3878, 3882
Zero-point energy: 4.904 eV
Entropy at 298.15 K (vibrations below 60 cm^-1 counted as 60): 467.3 J/(mol K)
Rotational constants (GHz): 2.101, 0.285, 0.251

C=Cc1cccc(C(=O)N(NC(N)=O)c2ccns2)c1, C13H12N4O2S:

Harmonic vibrations (cm^-1): 17, 34, 48, 55, 72, 73, 82, 106, 142, 168, 210, 239, 248, 300, 322, 334, 364, 392, 399, 425, 441, 467, 503, 526, 539, 559, 565, 608, 615, 636, 664, 687, 716, 753, 765, 769, 784, 809, 816, 828, 847, 910, 916, 923, 933, 942, 963, 1000, 1013, 1017, 1063, 1073, 1094, 1112, 1119, 1180, 1189, 1239, 1278, 1301, 1318, 1334, 1344, 1349, 1392, 1426, 1457, 1467, 1469, 1471, 1519, 1561, 1625, 1628, 1650, 1682, 1717, 1804, 3152, 3160, 3179, 3199, 3201, 3213, 3220, 3232, 3246, 3570, 3609, 3736
Zero-point energy: 6.517 eV
Entropy at 298.15 K (vibrations below 60 cm^-1 counted as 60): 581.4 J/(mol K)
Rotational constants (GHz): 0.554, 0.202, 0.173

C=Cc1cccc(C(=O)O)c1/C=N\O, C10H9NO3:

Harmonic vibrations (cm^-1): 33, 52, 68, 85, 149, 181, 199, 233, 282, 297, 352, 398, 422, 448, 473, 494, 541, 589, 614, 629, 663, 685, 734, 777, 783, 837, 859, 892, 911, 931, 946, 949, 1003, 1020, 1049, 1112, 1151, 1198, 1214, 1231, 1288, 1312, 1332, 1343, 1375, 1388, 1452, 1489, 1500, 1618, 1637, 1680, 1696, 1795, 3155, 3182, 3191, 3204, 3206, 3229, 3246, 3778, 3842
Zero-point energy: 4.738 eV
Entropy at 298.15 K (vibrations below 60 cm^-1 counted as 60): 469.2 J/(mol K)
Rotational constants (GHz): 1.036, 0.604, 0.414